# Conformers of CN[C@H]1CC[C@@H](SC[C@@H](C(=O)OC)N(C)Cc2nnon2)C1, computed (isolated molecules, atoms numbered as in the SMILES, hydrogens last, ±0.004 eV)

conformer: shape | relative energy (eV)
1: C1-N2-C3-C4 63°; C5-C6-S7-C8 -85°; C6-S7-C8-C9 77°; S7-C8-C9-C10 58°; C8-C9-C10-O11 56° | 0.000
2: C1-N2-C3-C4 70°; C5-C6-S7-C8 -172°; C6-S7-C8-C9 105°; S7-C8-C9-C10 -46°; C8-C9-C10-O11 -60° | 0.015
3: C1-N2-C3-C4 175°; C5-C6-S7-C8 -117°; C6-S7-C8-C9 86°; S7-C8-C9-C10 -56°; C8-C9-C10-O11 119° | 0.026
4: C1-N2-C3-C4 171°; C5-C6-S7-C8 173°; C6-S7-C8-C9 64°; S7-C8-C9-C10 64°; C8-C9-C10-O11 49° | 0.048
5: C1-N2-C3-C4 62°; C5-C6-S7-C8 -59°; C6-S7-C8-C9 -81°; S7-C8-C9-C10 76°; C8-C9-C10-O11 46° | 0.070